Geometry and vibrations, calculated (isolated molecules, Å, at the energy minimum)

O=C(CCCl)OCCO, C5H9ClO3

18
O=C(CCCl)OCCO
O -1.265 0.181 0.277
C -0.355 0.330 -0.507
C -0.023 1.652 -1.148
C -0.075 2.771 -0.132
Cl 1.227 2.569 1.075
O 0.454 -0.642 -0.916
C 0.182 -1.975 -0.420
C 0.440 -2.144 1.071
O -0.716 -2.050 1.866
H 0.949 1.600 -1.631
H -0.781 1.837 -1.914
H -1.014 2.761 0.411
H 0.077 3.738 -0.601
H 0.861 -2.592 -1.002
H -0.848 -2.239 -0.652
H 0.839 -3.143 1.237
H 1.207 -1.423 1.375
H -1.160 -1.233 1.611

Vibrational wavenumbers, cm⁻¹: 24, 43, 88, 121, 162, 208, 277, 330, 380, 441, 490, 557, 623, 688, 707, 807, 880, 954, 962, 994, 1046, 1082, 1095, 1131, 1179, 1237, 1251, 1273, 1310, 1334, 1386, 1405, 1427, 1467, 1470, 1486, 1492, 1505, 1776, 3010, 3054, 3078, 3098, 3107, 3139, 3150, 3174, 3765
Zero-point energy: 3.947 eV
Entropy at 298.15 K (vibrations below 60 cm^-1 counted as 60): 416.1 J/(mol K)
Rotational constants (GHz): 2.214, 0.765, 0.686

O=C(O)c1ccncn1, C5H4N2O2

13
O=C(O)c1ccncn1
O 2.570 0.434 -1.131
C 1.856 -0.388 -0.630
O 2.213 -1.657 -0.438
C 0.460 -0.071 -0.159
C -0.065 1.203 -0.284
C -1.362 1.375 0.178
N -2.071 0.378 0.713
C -1.464 -0.804 0.784
N -0.227 -1.084 0.373
H 1.455 -2.101 -0.021
H 0.519 1.999 -0.719
H -1.854 2.336 0.119
H -2.028 -1.619 1.215

Vibrational wavenumbers, cm⁻¹: 93, 155, 214, 372, 382, 457, 522, 654, 696, 707, 732, 813, 819, 888, 987, 1012, 1027, 1082, 1148, 1185, 1215, 1297, 1324, 1407, 1434, 1504, 1606, 1636, 1841, 3190, 3204, 3234, 3631
Zero-point energy: 2.509 eV
Entropy at 298.15 K (vibrations below 60 cm^-1 counted as 60): 347.1 J/(mol K)
Rotational constants (GHz): 4.087, 1.294, 0.983

O/N=C/[C@]12CCC[C@H]1N[C@H](Oc1ccccc1)C2, C14H18N2O2

36
O/N=C/[C@]12CCC[C@H]1N[C@H](Oc1ccccc1)C2
O -0.611 -0.320 3.904
N -1.232 0.433 2.892
C -0.848 0.035 1.746
C -1.357 0.668 0.489
C -2.391 1.785 0.708
C -3.345 1.649 -0.477
C -3.509 0.135 -0.585
C -2.086 -0.389 -0.410
N -1.344 -0.351 -1.676
C 0.002 0.010 -1.402
O 0.684 -1.122 -0.816
C 2.036 -1.056 -0.656
C 2.832 0.015 -1.057
C 4.210 -0.042 -0.851
C 4.798 -1.143 -0.249
C 3.993 -2.207 0.154
C 2.623 -2.167 -0.047
C -0.159 1.125 -0.382
H -0.964 0.078 4.702
H -0.129 -0.778 1.660
H -2.931 1.603 1.637
H -1.918 2.763 0.789
H -4.284 2.177 -0.327
H -2.883 2.031 -1.390
H -3.947 -0.199 -1.525
H -4.135 -0.226 0.234
H -2.060 -1.383 0.044
H -1.417 -1.207 -2.208
H 0.527 0.293 -2.315
H 2.404 0.892 -1.517
H 4.821 0.793 -1.165
H 5.866 -1.175 -0.091
H 4.434 -3.072 0.629
H 1.986 -2.986 0.258
H 0.743 1.289 0.204
H -0.408 2.049 -0.904

Vibrational wavenumbers, cm⁻¹: 23, 45, 60, 74, 93, 163, 175, 184, 199, 235, 288, 319, 356, 390, 394, 410, 419, 443, 476, 480, 520, 554, 585, 621, 624, 695, 704, 743, 764, 793, 832, 835, 849, 863, 892, 900, 904, 937, 949, 963, 972, 978, 991, 994, 997, 1006, 1016, 1037, 1047, 1069, 1092, 1104, 1137, 1170, 1174, 1178, 1194, 1200, 1214, 1257, 1263, 1283, 1289, 1298, 1319, 1325, 1330, 1341, 1354, 1359, 1371, 1379, 1408, 1439, 1457, 1484, 1488, 1491, 1498, 1512, 1532, 1634, 1651, 1698, 3028, 3047, 3051, 3061, 3064, 3075, 3104, 3106, 3110, 3117, 3124, 3183, 3190, 3202, 3210, 3219, 3560, 3845
Zero-point energy: 8.312 eV
Entropy at 298.15 K (vibrations below 60 cm^-1 counted as 60): 522.7 J/(mol K)
Rotational constants (GHz): 0.713, 0.266, 0.223